Distorted molecules: calculated positions (pm) and forces (nN, ±0.014); atoms in the order of the SMILES, hydrogens last

# COC(=O)[C@@H]1CC[C@@H]1C(N)=O

Energy above the relaxed shape: 1811 zJ

Positions:
C1 100.6 291.3 -114.0
O2 77.9 150.1 -114.4
C3 93.5 109.9 9.5
O4 131.0 156.8 93.8
C5 82.8 -61.3 -25.6
C6 -18.8 -117.2 -122.2
C7 -43.5 -231.4 -52.8
C8 -12.1 -128.9 90.6
C9 -118.1 -62.7 129.6
N10 -125.0 25.7 231.5
O11 -260.4 -81.3 73.4
H12 77.2 331.2 -215.3
H13 37.2 337.0 -41.4
H14 193.5 308.1 -69.1
H15 187.5 -100.7 -43.5
H16 -102.8 -58.2 -141.4
H17 54.4 -165.9 -223.6
H18 -177.9 -282.1 -47.5
H19 4.6 -315.8 -41.3
H20 52.5 -173.3 153.4
H21 -188.7 83.5 261.5
H22 1.1 62.2 250.4

Forces:
C1 -2.343 0.855 -2.443
O2 -1.059 4.001 -1.717
C3 -10.577 -26.309 -31.889
O4 12.134 17.515 31.214
C5 -1.880 4.361 3.966
C6 9.721 1.207 -11.529
C7 -14.442 -1.296 10.671
C8 8.099 -7.156 -10.582
C9 -23.489 5.922 1.297
N10 19.111 -5.280 -2.648
O11 11.299 1.024 3.459
H12 1.163 -0.544 1.491
H13 -1.688 0.616 0.336
H14 3.108 0.870 -0.607
H15 -2.158 0.418 1.395
H16 -1.538 1.487 -1.126
H17 -4.062 3.593 2.614
H18 6.298 3.042 -0.429
H19 5.391 -5.844 -0.152
H20 2.514 -2.432 4.845
H21 -7.324 5.546 1.997
H22 -8.276 -1.598 -0.166

# Brc1cccc2ccccc12

Energy above the relaxed shape: 503 zJ

Positions:
Br1 -120.2 -19.2 -341.1
C2 -115.0 -34.1 -150.4
C3 -227.6 -71.5 -93.2
C4 -238.5 -79.2 47.2
C5 -123.2 -60.6 121.8
C6 -6.0 -12.1 81.6
C7 100.2 22.6 154.6
C8 209.0 83.5 111.4
C9 230.0 92.1 -42.0
C10 118.8 57.4 -128.3
C11 6.4 8.6 -54.2
H12 -320.9 -110.8 -155.5
H13 -336.8 -119.0 105.4
H14 -107.8 -64.4 233.9
H15 95.9 9.9 261.0
H16 306.4 110.5 151.4
H17 317.8 137.1 -80.4
H18 139.4 63.7 -243.5

Forces:
Br1 0.947 0.052 0.989
C2 5.638 2.682 2.166
C3 -7.370 -3.157 -0.720
C4 -1.384 -2.449 4.410
C5 -5.011 -1.169 6.926
C6 0.992 1.030 -8.629
C7 2.524 0.835 7.545
C8 5.768 1.070 -10.311
C9 -6.263 -0.708 2.368
C10 5.383 0.892 2.637
C11 -3.368 -1.002 -11.621
H12 3.453 1.905 1.998
H13 3.980 1.782 -2.882
H14 -2.834 -0.980 -1.435
H15 -0.493 -0.411 0.955
H16 -1.298 -0.210 2.069
H17 1.221 0.265 -0.369
H18 -1.888 -0.428 3.909

# COCC(=O)CCC(=O)OC(C)=O

Energy above the relaxed shape: 121 zJ

Positions:
C1 334.3 -84.9 225.5
O2 261.2 -55.3 108.3
C3 136.6 -119.8 108.2
C4 55.7 -79.4 -13.1
O5 -47.1 -138.7 -38.3
C6 104.2 36.4 -96.0
C7 14.1 62.8 -215.1
C8 -130.9 84.7 -181.0
O9 -223.2 59.8 -252.8
O10 -142.4 139.1 -74.1
C11 -266.4 148.5 7.7
C12 -352.7 26.8 -5.0
O13 -288.8 242.8 77.0
H14 280.5 -51.4 314.6
H15 353.3 -192.2 233.9
H16 428.9 -32.2 218.6
H17 147.0 -228.7 107.8
H18 77.8 -92.4 196.8
H19 206.4 15.6 -127.7
H20 111.2 123.2 -30.2
H21 16.4 -19.4 -286.3
H22 48.1 152.3 -267.4
H23 -414.6 36.0 -93.8
H24 -292.2 -63.0 -15.4
H25 -415.5 21.8 83.3

Forces:
C1 -0.006 0.034 -0.022
O2 0.008 -0.026 0.063
C3 -0.006 0.050 0.027
C4 0.017 -0.003 -0.067
O5 -0.016 -0.026 0.071
C6 -0.059 0.004 -0.039
C7 0.374 -0.504 -0.845
C8 1.629 -4.711 -9.533
O9 -1.537 -1.080 -2.416
O10 -2.102 7.653 15.084
C11 -0.664 -0.351 -0.969
C12 0.182 -0.032 0.224
O13 1.788 -0.988 -1.486
H14 0.002 -0.006 -0.007
H15 -0.004 -0.025 -0.005
H16 0.004 0.005 -0.002
H17 0.006 -0.020 0.002
H18 0.024 -0.014 -0.007
H19 0.020 -0.004 0.020
H20 0.015 -0.007 0.008
H21 0.148 -0.012 -0.029
H22 0.032 -0.003 -0.032
H23 0.122 0.076 -0.039
H24 0.022 -0.003 -0.046
H25 0.000 -0.007 0.047

# NCC/C=C\ON=O

Energy above the relaxed shape: 69 zJ

Positions:
N1 125.6 -165.6 22.0
C2 -14.9 -190.2 -7.1
C3 -107.1 -68.3 6.7
C4 -71.5 39.6 -90.5
C5 -7.9 152.4 -60.6
O6 28.8 180.8 69.4
N7 89.4 312.4 74.8
O8 124.3 340.7 194.7
H9 135.8 -132.7 117.2
H10 160.4 -91.4 -37.3
H11 -50.1 -268.9 59.7
H12 -22.0 -229.7 -108.6
H13 -210.4 -99.8 -10.4
H14 -100.9 -30.1 108.6
H15 -95.3 24.6 -195.2
H16 18.8 228.8 -132.3

Forces:
N1 -0.049 -0.008 0.032
C2 0.028 -0.021 -0.006
C3 -0.063 -0.008 0.016
C4 -0.007 -0.055 0.082
C5 0.039 0.206 -0.368
O6 0.911 1.716 0.778
N7 1.966 0.798 8.713
O8 -2.918 -2.666 -9.306
H9 0.016 -0.009 -0.009
H10 0.032 0.009 -0.017
H11 0.004 0.021 -0.013
H12 0.002 0.005 0.003
H13 0.038 0.019 0.000
H14 -0.003 -0.006 0.011
H15 0.018 0.028 0.050
H16 -0.011 -0.025 0.036